**Deprotonation enthalpies of COC(=O)C(C[SiH3])CC=O (computed, isolated molecules, 298.15 K, from a machine-learned potential, ±0.02 eV)**

{"ion_formed": "COC(=O)[C-](C[SiH3])CC=O", "atom": "C", "deprotonation_enthalpy_ev": 15.459}